Bond dissociation enthalpies, calculated (gas phase, 298.15 K, from a machine-learned potential, ±1.8 kJ/mol)

**CCC(N)CBr**

bond,radicals formed,bond dissociation enthalpy (kJ/mol)
C-Br,[CH2]C(N)CC + [Br],304
C-C,[CH2]C + N[CH]CBr,321
C-N,CC[CH]CBr + [NH2],351
C-H,CC[C](N)CBr + [H],352
C-C,CC[CH]N + [CH2]Br,353
C-C,[CH3] + [CH2]C(N)CBr,378
C-H,C[CH]C(N)CBr + [H],413
C-H,CCC(N)[CH]Br + [H],417
N-H,CCC([NH])CBr + [H],424
C-H,[CH2]CC(N)CBr + [H],424

**CCC(N)CC#N**

bond,radicals formed,bond dissociation enthalpy (kJ/mol)
C-C,CC[CH]N + [CH2]C#N,326
C-C,[CH2]C + N#CC[CH]N,346
C-N,CC[CH]CC#N + [NH2],368
C-C,[CH3] + [CH2]C(N)CC#N,378
C-H,CC[C](N)CC#N + [H],384
C-H,CCC(N)[CH]C#N + [H],395
C-H,C[CH]C(N)CC#N + [H],415
C-H,[CH2]CC(N)CC#N + [H],423
N-H,CCC([NH])CC#N + [H],424
C-C,[CH2]C(N)CC + [C]#N,513